Vibrations, computed (isolated molecules, harmonic)

C[C@@H]1c2ccc(F)cc2C(C)(C)[C@@]1(/N=N\c1nc(Cl)cs1)B(O)O, C15H16BClFN3O2S

Frequencies (harmonic, cm-1): 23, 40, 41, 63, 92, 99, 125, 135, 159, 170, 184, 193, 208, 219, 224, 242, 253, 266, 275, 301, 310, 317, 334, 338, 373, 404, 419, 437, 449, 455, 480, 501, 512, 531, 535, 560, 573, 590, 621, 625, 635, 658, 675, 709, 734, 759, 763, 788, 835, 852, 873, 888, 903, 925, 936, 949, 960, 961, 989, 1013, 1021, 1034, 1044, 1047, 1096, 1109, 1119, 1122, 1135, 1167, 1199, 1203, 1220, 1242, 1270, 1295, 1313, 1318, 1339, 1348, 1381, 1397, 1411, 1414, 1420, 1422, 1462, 1486, 1488, 1498, 1499, 1504, 1509, 1520, 1529, 1556, 1643, 1658, 3032, 3041, 3045, 3068, 3106, 3111, 3119, 3121, 3136, 3150, 3178, 3201, 3215, 3272, 3848, 3850
Zero-point energy: 187.9 kcal/mol
Entropy at 298.15 K (vibrations below 60 cm^-1 counted as 60): 644.6 J/(mol K)
Rotational constants (GHz): 0.388, 0.139, 0.126

CC(=O)NCC(=O)C(=O)Cc1ccc(Cl)cc1, C12H12ClNO3

Frequencies (harmonic, cm-1): 12, 37, 49, 56, 68, 88, 94, 111, 150, 176, 218, 235, 253, 319, 331, 361, 378, 403, 416, 433, 457, 503, 539, 563, 616, 635, 643, 676, 710, 721, 793, 824, 842, 876, 887, 929, 966, 984, 992, 1027, 1038, 1047, 1064, 1119, 1121, 1136, 1172, 1200, 1227, 1260, 1280, 1311, 1320, 1336, 1352, 1373, 1408, 1441, 1462, 1466, 1477, 1493, 1532, 1558, 1623, 1647, 1716, 1758, 1777, 3049, 3053, 3072, 3128, 3128, 3133, 3158, 3187, 3190, 3210, 3213, 3664
Zero-point energy: 139.1 kcal/mol
Entropy at 298.15 K (vibrations below 60 cm^-1 counted as 60): 557.7 J/(mol K)
Rotational constants (GHz): 0.856, 0.230, 0.204

O=C(CCCl)[C@@H](O)Cl, C4H6Cl2O2

Frequencies (harmonic, cm-1): 22, 62, 102, 162, 214, 295, 331, 379, 431, 507, 573, 660, 698, 753, 853, 915, 992, 1034, 1127, 1141, 1204, 1229, 1273, 1319, 1330, 1390, 1469, 1476, 1491, 1781, 3062, 3104, 3127, 3135, 3172, 3694
Zero-point energy: 63.6 kcal/mol
Entropy at 298.15 K (vibrations below 60 cm^-1 counted as 60): 398.4 J/(mol K)
Rotational constants (GHz): 2.356, 0.757, 0.722

CO[C@@H](C#N)CCCl, C5H8ClNO

Frequencies (harmonic, cm-1): 46, 84, 122, 146, 187, 219, 270, 311, 391, 498, 540, 590, 696, 784, 929, 972, 1003, 1066, 1106, 1170, 1186, 1192, 1236, 1266, 1320, 1349, 1383, 1412, 1472, 1484, 1491, 1504, 1517, 2287, 3016, 3021, 3060, 3084, 3107, 3117, 3160, 3174
Zero-point energy: 80.0 kcal/mol
Entropy at 298.15 K (vibrations below 60 cm^-1 counted as 60): 398.6 J/(mol K)
Rotational constants (GHz): 2.662, 0.953, 0.815

CN(C)/C(O)=C/C(=O)Cc1ccccc1, C12H15NO2

Frequencies (harmonic, cm-1): 14, 22, 32, 50, 80, 106, 138, 154, 186, 232, 238, 307, 326, 360, 411, 420, 461, 494, 563, 584, 623, 629, 635, 712, 723, 758, 769, 851, 861, 869, 931, 935, 973, 988, 1004, 1019, 1041, 1050, 1096, 1099, 1112, 1134, 1171, 1172, 1194, 1198, 1199, 1220, 1232, 1283, 1312, 1330, 1332, 1362, 1448, 1454, 1463, 1485, 1487, 1499, 1511, 1515, 1532, 1534, 1580, 1608, 1632, 1655, 1709, 2397, 3032, 3037, 3051, 3094, 3097, 3101, 3147, 3170, 3171, 3185, 3190, 3194, 3206, 3270
Zero-point energy: 156.5 kcal/mol
Entropy at 298.15 K (vibrations below 60 cm^-1 counted as 60): 515.4 J/(mol K)
Rotational constants (GHz): 0.975, 0.348, 0.283

COc1cscc1C(F)(F)F, C6H5F3OS

Frequencies (harmonic, cm-1): 44, 96, 129, 136, 212, 241, 283, 333, 344, 382, 487, 508, 558, 577, 614, 668, 704, 746, 791, 820, 881, 906, 1018, 1092, 1175, 1185, 1189, 1201, 1228, 1249, 1321, 1456, 1464, 1504, 1515, 1533, 1623, 3026, 3095, 3170, 3265, 3271
Zero-point energy: 65.8 kcal/mol
Entropy at 298.15 K (vibrations below 60 cm^-1 counted as 60): 417.0 J/(mol K)
Rotational constants (GHz): 1.253, 0.861, 0.562